# Reaction enthalpies from bond strengths, computed (isolated molecules, 298.15 K, bond dissociation enthalpies in kJ/mol, machine-learned potential, ±1.9 kJ/mol)

N#CC(O)CCl + methane (C) -> CC(C#N)CCl + water (O); broken C-O in N#CC(O)CCl 359, C-H in methane (C) 438; formed C-C in CC(C#N)CCl 349, O-H in water (O) 496; ΔH 797 - 845 = -48 kJ/mol

C#CCC(C)(N)O + methane (C) -> C#CCC(C)(C)N + water (O); broken C-O in C#CCC(C)(N)O 402, C-H in methane (C) 438; formed C-C in C#CCC(C)(C)N 348, O-H in water (O) 496; ΔH 840 - 844 = -4 kJ/mol